Conformers of O=C(COC(F)(F)F)OO[N+](=O)[O-] (calculated, gas phase, atoms numbered as in the SMILES, hydrogens last, ±0.1 kcal/mol):

conformer: shape, ΔE (kcal/mol)
- 1: O1-C2-C3-O4 13°; C2-C3-O4-C5 92°; C3-O4-C5-F6 -53°; O1-C2-O9-O10 0°; C2-O9-O10-N11 81°, 0.00
- 2: O1-C2-C3-O4 -1°; C2-C3-O4-C5 -95°; C3-O4-C5-F6 53°; O1-C2-O9-O10 -4°; C2-O9-O10-N11 82°, 0.03
- 3: O1-C2-C3-O4 160°; C2-C3-O4-C5 -87°; C3-O4-C5-F6 -67°; O1-C2-O9-O10 -4°; C2-O9-O10-N11 81°, 0.15
- 4: O1-C2-C3-O4 170°; C2-C3-O4-C5 -93°; C3-O4-C5-F6 -68°; O1-C2-O9-O10 4°; C2-O9-O10-N11 -82°, 0.35
- 5: O1-C2-C3-O4 9°; C2-C3-O4-C5 -179°; C3-O4-C5-F6 -180°; O1-C2-O9-O10 -2°; C2-O9-O10-N11 82°, 0.35